Heats of reaction (calculated, isolated molecules, 298.15 K, ±3 kJ/mol):

| reaction | type | reaction enthalpy (kJ/mol) |
| --- | --- | --- |
| Nc1ccc(Br)nn1 + chlorine (ClCl) -> Nc1nnc(Br)cc1Cl + hydrogen chloride (Cl) | chlorination of the aromatic ring | -121.2 |
| Nc1ccc(Br)nn1 + nitric acid (O[N+](=O)[O-]) -> Nc1cc([N+](=O)[O-])c(Br)nn1 + water (O) | nitration of the aromatic ring with nitric acid | -85.1 |
| Nc1ccc(Br)nn1 + chlorine (ClCl) -> Nc1cc(Cl)c(Br)nn1 + hydrogen chloride (Cl) | chlorination of the aromatic ring | -111.8 |
| Nc1ccc(Br)nn1 + nitric acid (O[N+](=O)[O-]) -> Nc1nnc(Br)cc1[N+](=O)[O-] + water (O) | nitration of the aromatic ring with nitric acid | -112.7 |